Electron affinities of radicals (calculated, isolated molecules, 298.15 K, ±0.6 kcal/mol)

radical	anion	electron affinity (kcal/mol)
CC(C)C([O])NC(=O)c1ccccc1	CC(C)C([O-])NC(=O)c1ccccc1	62.0
CC(C)C([N]C(=O)c1ccccc1)C1CC1	CC(C)C([N-]C(=O)c1ccccc1)C1CC1	68.9
CC(C)C(O)[N]C(=O)c1ccccc1	CC(C)C(O)[N-]C(=O)c1ccccc1	76.5